## Conformers (calculated, gas phase, atoms numbered as in the SMILES, hydrogens last, from a machine-learned potential, ±0.004 eV)

### C=COCC(=C)C#CC

| conformer | shape | ΔE (eV) |
| --- | --- | --- |
| 1 | C1-C2-O3-C4 0°; C2-O3-C4-C5 180°; O3-C4-C5-C6 1° | 0.000 |
| 2 | C1-C2-O3-C4 -6°; C2-O3-C4-C5 82°; O3-C4-C5-C6 8° | 0.021 |
| 3 | C1-C2-O3-C4 1°; C2-O3-C4-C5 177°; O3-C4-C5-C6 118° | 0.045 |
| 4 | C1-C2-O3-C4 -174°; C2-O3-C4-C5 79°; O3-C4-C5-C6 3° | 0.061 |
| 5 | C1-C2-O3-C4 0°; C2-O3-C4-C5 75°; O3-C4-C5-C6 -136° | 0.070 |

### C=COCC(=C)C(=O)O

| conformer | shape | ΔE (eV) |
| --- | --- | --- |
| 1 | C1-C2-O3-C4 0°; C2-O3-C4-C5 -180°; O3-C4-C5-C6 0°; C4-C5-C7-O8 1°; C5-C7-O9-H17 -180° | 0.000 |
| 2 | C1-C2-O3-C4 1°; C2-O3-C4-C5 179°; O3-C4-C5-C6 0°; C4-C5-C7-O8 180°; C5-C7-O9-H17 180° | 0.035 |
| 3 | C1-C2-O3-C4 -5°; C2-O3-C4-C5 82°; O3-C4-C5-C6 5°; C4-C5-C7-O8 2°; C5-C7-O9-H17 -180° | 0.039 |
| 4 | C1-C2-O3-C4 -1°; C2-O3-C4-C5 -177°; O3-C4-C5-C6 -107°; C4-C5-C7-O8 11°; C5-C7-O9-H17 -179° | 0.071 |
| 5 | C1-C2-O3-C4 -5°; C2-O3-C4-C5 82°; O3-C4-C5-C6 4°; C4-C5-C7-O8 -180°; C5-C7-O9-H17 -180° | 0.073 |

### C=COCC(=C)C(C)(C)C

| conformer | shape | ΔE (eV) |
| --- | --- | --- |
| 1 | C1-C2-O3-C4 0°; C2-O3-C4-C5 -178°; O3-C4-C5-C6 -125°; C4-C5-C7-C8 157° | 0.000 |
| 2 | C1-C2-O3-C4 0°; C2-O3-C4-C5 -180°; O3-C4-C5-C6 3°; C4-C5-C7-C8 -57° | 0.008 |
| 3 | C1-C2-O3-C4 -4°; C2-O3-C4-C5 81°; O3-C4-C5-C6 12°; C4-C5-C7-C8 -169° | 0.015 |
| 4 | C1-C2-O3-C4 -4°; C2-O3-C4-C5 79°; O3-C4-C5-C6 -134°; C4-C5-C7-C8 161° | 0.025 |
| 5 | C1-C2-O3-C4 176°; C2-O3-C4-C5 -76°; O3-C4-C5-C6 -12°; C4-C5-C7-C8 -71° | 0.063 |

### C=COCC(=C)C(C)=O

| conformer | shape | ΔE (eV) |
| --- | --- | --- |
| 1 | C1-C2-O3-C4 0°; C2-O3-C4-C5 -179°; O3-C4-C5-C6 0°; C4-C5-C7-C8 -180° | 0.000 |
| 2 | C1-C2-O3-C4 -5°; C2-O3-C4-C5 82°; O3-C4-C5-C6 5°; C4-C5-C7-C8 -178° | 0.040 |
| 3 | C1-C2-O3-C4 1°; C2-O3-C4-C5 176°; O3-C4-C5-C6 106°; C4-C5-C7-C8 169° | 0.087 |
| 4 | C1-C2-O3-C4 175°; C2-O3-C4-C5 -180°; O3-C4-C5-C6 0°; C4-C5-C7-C8 -180° | 0.095 |